**Computed enthalpies of isomers of C11H22BrN2O2P (gas phase, 298.15 K, ±1.1 kJ/mol)**

isomer                                         relative enthalpy (kJ/mol)
CO[C@@H]1NCC[C@@H]2[C@@H](Br)OCCN[C@@]21P(C)C  0
CO[C@@H]1NCC[C@@H]2[C@@H](Br)OCCN[C@]21P(C)C   4
CO[C@@H]1NCC[C@@H]2[C@H](Br)OCCN[C@@]21P(C)C   22
CO[C@@H]1NCC[C@@H]2[C@H](Br)OCCN[C@]21P(C)C    33